Calculated effects of one substituent (isolated molecules, 298.15 K, from a machine-learned potential, ±0.5 kcal/mol):

**Bond dissociation enthalpy**

{"substituent": "carboxy", "molecule": "O=C(O)CCCCCF", "product": "[CH2]CCC(=O)O + [CH2]CF", "bond_dissociation_enthalpy_kcal_per_mol": 89.3}
{"substituent": "tert-butyl", "molecule": "CC(C)(C)CCCCCF", "product": "[CH2]CCC(C)(C)C + [CH2]CF", "bond_dissociation_enthalpy_kcal_per_mol": 89.4}
{"substituent": "ethyl", "molecule": "CCCCCCCF", "product": "[CH2]CCCC + [CH2]CF", "bond_dissociation_enthalpy_kcal_per_mol": 89.8}
{"substituent": "aminomethyl", "molecule": "NCCCCCCF", "product": "[CH2]CCCN + [CH2]CF", "bond_dissociation_enthalpy_kcal_per_mol": 89.8}
{"substituent": "amino", "molecule": "NCCCCCF", "product": "[CH2]CCN + [CH2]CF", "bond_dissociation_enthalpy_kcal_per_mol": 89.8}
{"substituent": "hydroxy", "molecule": "OCCCCCF", "product": "[CH2]CCO + [CH2]CF", "bond_dissociation_enthalpy_kcal_per_mol": 89.9}
{"substituent": "fluoro", "molecule": "FCCCCCF", "product": "[CH2]CF + [CH2]CCF", "bond_dissociation_enthalpy_kcal_per_mol": 89.9}
{"substituent": "mercapto", "molecule": "FCCCCCS", "product": "[CH2]CF + [CH2]CCS", "bond_dissociation_enthalpy_kcal_per_mol": 90.0}
{"substituent": "methyl", "molecule": "CCCCCCF", "product": "[CH2]CCC + [CH2]CF", "bond_dissociation_enthalpy_kcal_per_mol": 90.0}
{"substituent": "methylthio", "molecule": "CSCCCCCF", "product": "[CH2]CCSC + [CH2]CF", "bond_dissociation_enthalpy_kcal_per_mol": 90.0}
{"substituent": "H", "molecule": "CCCCCF", "product": "[CH2]CC + [CH2]CF", "bond_dissociation_enthalpy_kcal_per_mol": 90.0}
{"substituent": "benzyl", "molecule": "FCCCCCCc1ccccc1", "product": "[CH2]CF + [CH2]CCCc1ccccc1", "bond_dissociation_enthalpy_kcal_per_mol": 90.0}
{"substituent": "hydroxymethyl", "molecule": "OCCCCCCF", "product": "[CH2]CCCO + [CH2]CF", "bond_dissociation_enthalpy_kcal_per_mol": 90.1}
{"substituent": "methoxy", "molecule": "COCCCCCF", "product": "[CH2]CCOC + [CH2]CF", "bond_dissociation_enthalpy_kcal_per_mol": 90.1}
{"substituent": "cyclopropyl", "molecule": "FCCCCCC1CC1", "product": "[CH2]CF + [CH2]CCC1CC1", "bond_dissociation_enthalpy_kcal_per_mol": 90.1}
{"substituent": "carbamoyl", "molecule": "NC(=O)CCCCCF", "product": "[CH2]CCC(N)=O + [CH2]CF", "bond_dissociation_enthalpy_kcal_per_mol": 90.1}
{"substituent": "acetamido", "molecule": "CC(=O)NCCCCCF", "product": "[CH2]CCNC(C)=O + [CH2]CF", "bond_dissociation_enthalpy_kcal_per_mol": 90.1}
{"substituent": "isopropyl", "molecule": "CC(C)CCCCCF", "product": "[CH2]CCC(C)C + [CH2]CF", "bond_dissociation_enthalpy_kcal_per_mol": 90.1}
{"substituent": "vinyl", "molecule": "C=CCCCCCF", "product": "[CH2]CCC=C + [CH2]CF", "bond_dissociation_enthalpy_kcal_per_mol": 90.1}
{"substituent": "dimethylamino", "molecule": "CN(C)CCCCCF", "product": "[CH2]CCN(C)C + [CH2]CF", "bond_dissociation_enthalpy_kcal_per_mol": 90.2}
{"substituent": "methoxycarbonyl", "molecule": "COC(=O)CCCCCF", "product": "[CH2]CCC(=O)OC + [CH2]CF", "bond_dissociation_enthalpy_kcal_per_mol": 90.2}
{"substituent": "formyl", "molecule": "O=CCCCCCF", "product": "[CH2]CCC=O + [CH2]CF", "bond_dissociation_enthalpy_kcal_per_mol": 90.2}
{"substituent": "acetoxy", "molecule": "CC(=O)OCCCCCF", "product": "[CH2]CCOC(C)=O + [CH2]CF", "bond_dissociation_enthalpy_kcal_per_mol": 90.2}
{"substituent": "ethynyl", "molecule": "C#CCCCCCF", "product": "C#CCC[CH2] + [CH2]CF", "bond_dissociation_enthalpy_kcal_per_mol": 90.3}
{"substituent": "phenyl", "molecule": "FCCCCCc1ccccc1", "product": "[CH2]CF + [CH2]CCc1ccccc1", "bond_dissociation_enthalpy_kcal_per_mol": 90.3}
{"substituent": "trifluoromethyl", "molecule": "FCCCCCC(F)(F)F", "product": "[CH2]CF + [CH2]CCC(F)(F)F", "bond_dissociation_enthalpy_kcal_per_mol": 90.4}
{"substituent": "bromo", "molecule": "FCCCCCBr", "product": "[CH2]CF + [CH2]CCBr", "bond_dissociation_enthalpy_kcal_per_mol": 90.4}
{"substituent": "chloro", "molecule": "FCCCCCCl", "product": "[CH2]CF + [CH2]CCCl", "bond_dissociation_enthalpy_kcal_per_mol": 90.4}
{"substituent": "acetyl", "molecule": "CC(=O)CCCCCF", "product": "[CH2]CCC(C)=O + [CH2]CF", "bond_dissociation_enthalpy_kcal_per_mol": 90.5}
{"substituent": "cyano", "molecule": "N#CCCCCCF", "product": "[CH2]CCC#N + [CH2]CF", "bond_dissociation_enthalpy_kcal_per_mol": 90.5}
{"substituent": "methylsulfonyl", "molecule": "CS(=O)(=O)CCCCCF", "product": "[CH2]CCS(C)(=O)=O + [CH2]CF", "bond_dissociation_enthalpy_kcal_per_mol": 90.5}
{"substituent": "nitro", "molecule": "O=[N+]([O-])CCCCCF", "product": "[CH2]CC[N+](=O)[O-] + [CH2]CF", "bond_dissociation_enthalpy_kcal_per_mol": 90.6}

{"substituent": "mercapto", "molecule": "O=C(S)CCc1ccccc1", "product": "O=[C]S + [CH2]Cc1ccccc1", "bond_dissociation_enthalpy_kcal_per_mol": 82.2}
{"substituent": "H", "molecule": "O=CCCc1ccccc1", "product": "[CH]=O + [CH2]Cc1ccccc1", "bond_dissociation_enthalpy_kcal_per_mol": 84.2}
{"substituent": "acetyl", "molecule": "CC(=O)C(=O)CCc1ccccc1", "product": "CC(=O)[C]=O + [CH2]Cc1ccccc1", "bond_dissociation_enthalpy_kcal_per_mol": 84.7}
{"substituent": "chloromethyl", "molecule": "O=C(CCl)CCc1ccccc1", "product": "O=[C]CCl + [CH2]Cc1ccccc1", "bond_dissociation_enthalpy_kcal_per_mol": 85.0}
{"substituent": "propargyl", "molecule": "C#CCC(=O)CCc1ccccc1", "product": "C#CC[C]=O + [CH2]Cc1ccccc1", "bond_dissociation_enthalpy_kcal_per_mol": 86.2}
{"substituent": "2-furyl", "molecule": "O=C(CCc1ccccc1)c1ccco1", "product": "O=[C]c1ccco1 + [CH2]Cc1ccccc1", "bond_dissociation_enthalpy_kcal_per_mol": 86.7}
{"substituent": "acetamido", "molecule": "CC(=O)NC(=O)CCc1ccccc1", "product": "CC(=O)N[C]=O + [CH2]Cc1ccccc1", "bond_dissociation_enthalpy_kcal_per_mol": 88.7}
{"substituent": "methoxy", "molecule": "COC(=O)CCc1ccccc1", "product": "CO[C]=O + [CH2]Cc1ccccc1", "bond_dissociation_enthalpy_kcal_per_mol": 94.6}
{"substituent": "fluoro", "molecule": "O=C(F)CCc1ccccc1", "product": "O=[C]F + [CH2]Cc1ccccc1", "bond_dissociation_enthalpy_kcal_per_mol": 97.3}

**Deprotonation enthalpy**

{"substituent": "4-pyridyl", "molecule": "CCCC(=O)OC(=O)Cc1ccncc1", "product": "CCCC(=O)OC(=O)[CH-]c1ccncc1", "deprotonation_enthalpy_kcal_per_mol": 334.2}
{"substituent": "methoxycarbonyl", "molecule": "CCCC(=O)OC(=O)CC(=O)OC", "product": "CCCC(=O)OC(=O)[CH-]C(=O)OC", "deprotonation_enthalpy_kcal_per_mol": 334.6}
{"substituent": "phenoxy", "molecule": "CCCC(=O)OC(=O)COc1ccccc1", "product": "CCCC(=O)OC(=O)[CH-]Oc1ccccc1", "deprotonation_enthalpy_kcal_per_mol": 348.7}
{"substituent": "benzyl", "molecule": "CCCC(=O)OC(=O)CCc1ccccc1", "product": "CCCC(=O)OC(=O)[CH-]Cc1ccccc1", "deprotonation_enthalpy_kcal_per_mol": 350.1}
{"substituent": "H", "molecule": "CCCC(=O)OC(C)=O", "product": "[CH2-]C(=O)OC(=O)CCC", "deprotonation_enthalpy_kcal_per_mol": 353.5}
{"substituent": "amino", "molecule": "CCCC(=O)OC(=O)CN", "product": "CCCC(=O)OC(=O)[CH-]N", "deprotonation_enthalpy_kcal_per_mol": 356.9}